## Reaction thermochemistry, calculated (isolated molecules, 298.15 K, machine-learned potential, ±0.8 kcal/mol)

reaction	heat of reaction (kcal/mol)	Gibbs energy of reaction (kcal/mol)
N#CN1CCN(F)CC1 + ClCl (chlorine) → N#CN1CCN(F)CC1Cl + Cl (hydrogen chloride)	-28.9	-28.3
N#CN1CCN(F)CC1 + ClCl (chlorine) → N#CN1CCN(F)C(Cl)C1 + Cl (hydrogen chloride)	-28.9	-28.4
N#CN1CCN(F)CC1 + O (water) → NC(=O)N1CCN(F)CC1	-30.3	-18.6
CS(=O)C1C=C(Oc2ccccc2)C1 + O (water) → CS(=O)C1CC(Oc2ccccc2)C1O	-13.3	-1.8
CS(=O)C1C=C(Oc2ccccc2)C1 + O[N+](=O)[O-] (nitric acid) → CS(=O)C1C=C(Oc2cccc([N+](=O)[O-])c2)C1 + O (water)	-29.0	-27.4
CS(=O)C1C=C(Oc2ccccc2)C1 + ClCl (chlorine) → O=S(CCl)C1C=C(Oc2ccccc2)C1 + Cl (hydrogen chloride)	-25.3	-24.5
CS(=O)C1C=C(Oc2ccccc2)C1 + O (water) → CS(=O)C1CC(O)(Oc2ccccc2)C1	-21.8	-9.3
C(=CCc1ccccc1)Cc1ccccc1 + O[N+](=O)[O-] (nitric acid) → O=[N+]([O-])c1cccc(CC=CCc2ccccc2)c1 + O (water)	-31.6	-30.1
C(=CCc1ccccc1)Cc1ccccc1 + ClCl (chlorine) → Clc1ccccc1CC=CCc1ccccc1 + Cl (hydrogen chloride)	-29.5	-29.1
C(=CCc1ccccc1)Cc1ccccc1 + [H][H] (hydrogen) → c1ccc(CCCCc2ccccc2)cc1	-28.2	-19.2
C(=CCc1ccccc1)Cc1ccccc1 + C (methane) → CC=CCc1ccccc1 + Cc1ccccc1 (toluene)	3.1	-1.1
NC(=O)c1ccc2nc(C(=O)O)[nH]c2c1 + C (methane) → Cc1ccc2nc(C(=O)O)[nH]c2c1 + NC=O (formamide)	8.0	4.9
NC(=O)c1ccc2nc(C(=O)O)[nH]c2c1 + O[N+](=O)[O-] (nitric acid) → NC(=O)c1ccc2nc(C(=O)O)[nH]c2c1[N+](=O)[O-] + O (water)	-24.2	-22.5
NC(=O)c1ccc2nc(C(=O)O)[nH]c2c1 + O (water) → N (ammonia) + O=C(O)c1ccc2nc(C(=O)O)[nH]c2c1	0.0	0.2
NC(=O)c1ccc2nc(C(=O)O)[nH]c2c1 + ClCl (chlorine) → NC(=O)c1cc2[nH]c(C(=O)O)nc2cc1Cl + Cl (hydrogen chloride)	-25.5	-24.9
Nc1ncc(Br)cn1 + Cl (hydrogen chloride) → Nc1ncc(Cl)cn1 + Br (hydrogen bromide)	1.4	1.4
Nc1ncc(Br)cn1 + O[N+](=O)[O-] (nitric acid) → Nc1ncc(Br)c([N+](=O)[O-])n1 + O (water)	-23.1	-22.3
Nc1ncc(Br)cn1 + ClCl (chlorine) → Nc1ncc(Br)c(Cl)n1 + Cl (hydrogen chloride)	-29.5	-28.9
C=CCc1cc(Cc2ccccc2)[nH]n1 + BrBr (bromine) → BrCC(Br)Cc1cc(Cc2ccccc2)[nH]n1	-30.6	-17.9
C=CCc1cc(Cc2ccccc2)[nH]n1 + C=CC=C (1,3-butadiene) → C1=CCC(Cc2cc(Cc3ccccc3)[nH]n2)CC1	-40.4	-24.9
C=CCc1cc(Cc2ccccc2)[nH]n1 + C (methane) → C=CC (propene) + Cc1cc(Cc2ccccc2)[nH]n1	2.2	-0.3
C=CCc1cc(Cc2ccccc2)[nH]n1 + [H][H] (hydrogen) → CCCc1cc(Cc2ccccc2)[nH]n1	-30.3	-21.5
C[Si](C)(C)C1=CC1c1ccc([N+](=O)[O-])cc1 + ClCl (chlorine) → C[Si](C)(CCl)C1=CC1c1ccc([N+](=O)[O-])cc1 + Cl (hydrogen chloride)	-24.9	-24.1
C[Si](C)(C)C1=CC1c1ccc([N+](=O)[O-])cc1 + Cl (hydrogen chloride) → C[Si](C)(C)C1C(Cl)C1c1ccc([N+](=O)[O-])cc1	-29.7	-18.2
C[Si](C)(C)C1=CC1c1ccc([N+](=O)[O-])cc1 + Cl (hydrogen chloride) → C[Si](C)(C)C1(Cl)CC1c1ccc([N+](=O)[O-])cc1	-30.1	-18.3
C[Si](C)(C)C1=CC1c1ccc([N+](=O)[O-])cc1 + Br (hydrogen bromide) → C[Si](C)(C)C1C(Br)C1c1ccc([N+](=O)[O-])cc1	-31.4	-19.8
CN(CO)C(=O)CC(=O)O + ClCl (chlorine) → O=C(O)CC(=O)N(CO)CCl + Cl (hydrogen chloride)	-28.4	-27.7
CN(CO)C(=O)CC(=O)O + CO (methanol) → COC(=O)CC(=O)N(C)CO + O (water)	-5.6	-4.1
CN(CO)C(=O)CC(=O)O + C (methane) → CCC(=O)O (propionic acid) + CN(C=O)CO	6.0	3.0
CN(CO)C(=O)CC(=O)O + CN (methylamine) → CNC(=O)CC(=O)N(C)CO + O (water)	-7.9	-6.6
C#CC1COC(=O)C1C(F)F + ClCl (chlorine) → C#CC1COC(=O)C1(Cl)C(F)F + Cl (hydrogen chloride)	-24.3	-23.4
C#CC1COC(=O)C1C(F)F + C (methane) → C#CC1COC(=O)C1C + FCF	5.2	3.3
C#CC1COC(=O)C1C(F)F + [H][H] (hydrogen) → C=CC1COC(=O)C1C(F)F	-42.1	-33.2
C#CC1COC(=O)C1C(F)F + C (methane) → C#C (acetylene) + CC1COC(=O)C1C(F)F	4.1	4.2
CC(CCCl)Cc1ccccc1 + ClCl (chlorine) → ClCCC(CCl)Cc1ccccc1 + Cl (hydrogen chloride)	-29.3	-28.5
CC(CCCl)Cc1ccccc1 + C (methane) → CC(C)Cc1ccccc1 + CCCl (chloroethane)	2.5	-0.1
CC(CCCl)Cc1ccccc1 + O[N+](=O)[O-] (nitric acid) → CC(CCCl)Cc1cccc([N+](=O)[O-])c1 + O (water)	-31.0	-29.2
CC(CCCl)Cc1ccccc1 + ClCl (chlorine) → CC(CCCl)Cc1ccccc1Cl + Cl (hydrogen chloride)	-29.8	-28.9
C=CCOC(=O)CCF + O (water) → C=CCO (allyl alcohol) + O=C(O)CCF	3.9	2.1
C=CCOC(=O)CCF + C (methane) → C=CCOC(C)=O + CCF	1.2	-1.5
C=CCOC(=O)CCF + O (water) → O=C(CCF)OCCCO	-10.1	0.8
C=CCOC(=O)CCF + Br (hydrogen bromide) → O=C(CCF)OCCCBr	-17.9	-6.9